**Calculated geometry (gas phase, Å, at the energy minimum)**

**COC(=O)Cc1cccc(B(O)O)c1, C9H11BO4**

25
COC(=O)Cc1cccc(B(O)O)c1 C9H11BO4
B 3.189 -0.397 -0.564
H 2.419 -2.670 0.758
H 4.926 -1.087 -1.051
C 0.482 -2.170 1.532
O -2.937 0.714 -0.550
H -1.420 -1.397 2.169
H -2.631 0.721 -2.602
H -3.767 1.941 -2.005
O -1.389 2.288 -0.958
C -0.501 -1.189 1.635
H 2.679 1.330 -1.338
C 1.869 -0.663 0.234
H -4.238 0.218 -2.006
H 0.996 1.288 -0.087
H -2.190 0.796 1.783
O 3.416 0.720 -1.315
C -3.420 0.919 -1.883
H -0.945 2.045 1.578
C -0.310 0.061 1.056
C 0.873 0.308 0.361
C -1.883 1.473 -0.219
C -1.369 1.136 1.157
H 0.325 -3.136 1.991
C 1.655 -1.908 0.840
O 4.171 -1.339 -0.516

Rotational constants (GHz): 1.115, 0.382, 0.318

**COC(=O)Cc1cccc(C=O)c1, C10H10O3**

23
COC(=O)Cc1cccc(C=O)c1 C10H10O3
C -0.455 1.684 -0.599
C 0.508 -1.543 -3.190
H -2.249 0.892 1.278
H 1.929 -0.283 3.103
C 0.201 1.931 -1.797
H -1.953 -0.852 1.101
C 0.164 -0.425 -2.287
C -0.497 -0.670 -1.081
O -0.157 1.247 2.757
H -0.749 -1.690 -0.825
C 0.512 0.873 -2.645
H 1.476 -1.961 3.514
H 1.023 1.051 -3.583
O 0.244 -2.703 -2.973
H -0.687 2.502 0.070
H 0.745 -0.584 4.386
C 1.128 -0.938 3.433
H 1.045 -1.249 -4.110
H 0.470 2.942 -2.066
O 0.080 -0.966 2.456
C -0.813 0.381 -0.234
C -0.472 0.227 2.200
C -1.493 0.133 1.091

Rotational constants (GHz): 1.303, 0.473, 0.388

**COC(=O)Cc1cccc(CN)c1, C10H13NO2**

26
COC(=O)Cc1cccc(CN)c1 C10H13NO2
C 0.283 2.363 -0.487
C 1.279 -1.807 -0.131
C 0.009 -2.619 -0.174
O -0.317 -2.951 -1.433
H 0.066 -0.222 1.689
C -0.034 1.670 0.683
O -0.660 -2.904 0.786
C 0.920 1.710 -1.533
H 0.035 3.412 -0.559
H 1.742 -0.146 -2.243
H -1.685 -3.841 -2.614
C 1.248 0.361 -1.425
C -0.754 2.360 1.812
H 0.740 3.643 2.351
C 0.307 0.326 0.785
N -0.219 3.703 2.035
H 1.758 -2.004 0.825
C 0.947 -0.339 -0.262
H -0.741 4.168 2.765
C -1.569 -3.636 -1.557
H -0.715 1.715 2.696
H -2.377 -3.006 -1.195
H -1.808 2.471 1.547
H 1.937 -2.116 -0.940
H 1.163 2.250 -2.437
H -1.553 -4.559 -0.984

Rotational constants (GHz): 1.534, 0.409, 0.364

**COC(=O)Cc1cccc(OS(C)(=O)=O)c1, C10H12O5S**

28
COC(=O)Cc1cccc(OS(C)(=O)=O)c1 C10H12O5S
H -1.877 -2.442 1.246
C 0.790 -0.424 0.755
O 2.506 -1.541 -2.614
H -0.946 0.658 2.650
O -1.160 1.672 -0.109
O 4.502 -0.264 -1.897
H 1.897 -3.326 -0.609
H -2.598 3.772 0.463
H 2.640 1.698 -1.313
H 2.308 1.258 -3.013
O -2.944 1.875 1.235
H -4.280 3.341 0.879
C 1.227 -2.647 -0.105
O 2.886 -0.901 -0.263
C -0.486 -0.816 1.158
C 2.204 0.956 -1.975
H 1.159 0.775 -1.734
S 3.115 -0.539 -1.808
H -3.512 2.682 -0.592
H -2.323 -0.296 2.146
C -1.415 0.181 1.786
H 1.136 0.588 0.912
C -1.798 1.304 0.844
C 1.613 -1.335 0.121
C -3.355 2.993 0.437
C -0.890 -2.128 0.935
H -0.362 -4.056 0.152
C -0.037 -3.039 0.316

Rotational constants (GHz): 0.831, 0.268, 0.220